Effects of one substituent, computed (gas phase, 298.15 K, from a machine-learned potential, ±2 kJ/mol):

Bond dissociation enthalpy:

substituent: molecule, product, bond dissociation enthalpy (kJ/mol)
- silyl: O=C(C[SiH3])C(=O)CC1CCC1, O=[C]C(=O)C[SiH3] + [CH2]C1CCC1, 349.9
- vinyl: C=CCC(=O)C(=O)CC1CCC1, C=CCC(=O)[C]=O + [CH2]C1CCC1, 346.7
- nitro: O=C(CC1CCC1)C(=O)C[N+](=O)[O-], O=[C]C(=O)C[N+](=O)[O-] + [CH2]C1CCC1, 350.4
- H: CC(=O)C(=O)CC1CCC1, CC(=O)[C]=O + [CH2]C1CCC1, 349.3
- methylsulfonyl: CS(=O)(=O)CC(=O)C(=O)CC1CCC1, CS(=O)(=O)CC(=O)[C]=O + [CH2]C1CCC1, 353.0
- amino: NCC(=O)C(=O)CC1CCC1, NCC(=O)[C]=O + [CH2]C1CCC1, 348.2
- fluoro: O=C(CF)C(=O)CC1CCC1, O=[C]C(=O)CF + [CH2]C1CCC1, 346.8

- hydroxy: CC(=O)OCC(O)O, CC(=O)OC[CH]O + [OH], 399.8
- chloromethyl: CC(=O)OCC(O)CCl, CC(=O)OC[CH]CCl + [OH], 403.4
- 2-hydroxyethyl: CC(=O)OCC(O)CCO, CC(=O)OC[CH]CCO + [OH], 406.6
- methoxy: COC(O)COC(C)=O, CO[CH]COC(C)=O + [OH], 413.7
- acetoxy: CC(=O)OCC(O)OC(C)=O, CC(=O)O[CH]COC(C)=O + [OH], 424.8
- H: CC(=O)OCCO, [CH2]COC(C)=O + [OH], 400.7
- propargyl: C#CCC(O)COC(C)=O, C#CC[CH]COC(C)=O + [OH], 410.3
- 4-chlorophenyl: CC(=O)OCC(O)c1ccc(Cl)cc1, CC(=O)OC[CH]c1ccc(Cl)cc1 + [OH], 355.8
- amino: CC(=O)OCC(N)O, CC(=O)OC[CH]N + [OH], 385.0
- cyano: CC(=O)OCC(O)C#N, CC(=O)OC[CH]C#N + [OH], 364.1
- 4-pyridyl: CC(=O)OCC(O)c1ccncc1, CC(=O)OC[CH]c1ccncc1 + [OH], 358.3

Deprotonation enthalpy:

substituent: molecule, product, deprotonation enthalpy (kJ/mol)
- formyl: O=Cc1cc(Cc2ccccc2)n[nH]1, O=Cc1cc(Cc2ccccc2)n[n-]1, 1410.4
- methoxycarbonyl: COC(=O)c1cc(Cc2ccccc2)n[nH]1, COC(=O)c1cc(Cc2ccccc2)n[n-]1, 1433.4
- amino: Nc1cc(Cc2ccccc2)n[nH]1, Nc1cc(Cc2ccccc2)n[n-]1, 1463.1
- acetamido: CC(=O)Nc1cc(Cc2ccccc2)n[nH]1, CC(=O)Nc1cc(Cc2ccccc2)n[n-]1, 1432.3
- carboxy: O=C(O)c1cc(Cc2ccccc2)n[nH]1, O=C(O)c1cc(Cc2ccccc2)n[n-]1, 1425.3
- ethynyl: C#Cc1cc(Cc2ccccc2)n[nH]1, C#Cc1cc(Cc2ccccc2)n[n-]1, 1436.0
- methylsulfonyl: CS(=O)(=O)c1cc(Cc2ccccc2)n[nH]1, CS(=O)(=O)c1cc(Cc2ccccc2)n[n-]1, 1390.5
- hydroxy: Oc1cc(Cc2ccccc2)n[nH]1, Oc1cc(Cc2ccccc2)n[n-]1, 1444.5
- aminomethyl: NCc1cc(Cc2ccccc2)n[nH]1, NCc1cc(Cc2ccccc2)n[n-]1, 1458.8
- fluoro: Fc1cc(Cc2ccccc2)n[nH]1, Fc1cc(Cc2ccccc2)n[n-]1, 1427.7
- acetyl: CC(=O)c1cc(Cc2ccccc2)n[nH]1, CC(=O)c1cc(Cc2ccccc2)n[n-]1, 1420.9
- vinyl: C=Cc1cc(Cc2ccccc2)n[nH]1, C=Cc1cc(Cc2ccccc2)n[n-]1, 1447.0
- dimethylamino: CN(C)c1cc(Cc2ccccc2)n[nH]1, CN(C)c1cc(Cc2ccccc2)n[n-]1, 1460.8
- cyano: N#Cc1cc(Cc2ccccc2)n[nH]1, N#Cc1cc(Cc2ccccc2)n[n-]1, 1388.5
- mercapto: Sc1cc(Cc2ccccc2)n[nH]1, Sc1cc(Cc2ccccc2)n[n-]1, 1439.2
- methylthio: CSc1cc(Cc2ccccc2)n[nH]1, CSc1cc(Cc2ccccc2)n[n-]1, 1442.5
- H: c1ccc(Cc2cc[nH]n2)cc1, c1ccc(Cc2cc[n-]n2)cc1, 1467.4
- tert-butyl: CC(C)(C)c1cc(Cc2ccccc2)n[nH]1, CC(C)(C)c1cc(Cc2ccccc2)n[n-]1, 1461.0
- nitro: O=[N+]([O-])c1cc(Cc2ccccc2)n[nH]1, O=[N+]([O-])c1cc(Cc2ccccc2)n[n-]1, 1382.2
- chloro: Clc1cc(Cc2ccccc2)n[nH]1, Clc1cc(Cc2ccccc2)n[n-]1, 1424.7
- methyl: Cc1cc(Cc2ccccc2)n[nH]1, Cc1cc(Cc2ccccc2)n[n-]1, 1470.7
- isopropyl: CC(C)c1cc(Cc2ccccc2)n[nH]1, CC(C)c1cc(Cc2ccccc2)n[n-]1, 1465.1
- bromo: Brc1cc(Cc2ccccc2)n[nH]1, Brc1cc(Cc2ccccc2)n[n-]1, 1421.4
- ethyl: CCc1cc(Cc2ccccc2)n[nH]1, CCc1cc(Cc2ccccc2)n[n-]1, 1467.0
- cyclopropyl: c1ccc(Cc2cc(C3CC3)[nH]n2)cc1, c1ccc(Cc2cc(C3CC3)[n-]n2)cc1, 1461.6
- trifluoromethyl: FC(F)(F)c1cc(Cc2ccccc2)n[nH]1, FC(F)(F)c1cc(Cc2ccccc2)n[n-]1, 1406.5
- carbamoyl: NC(=O)c1cc(Cc2ccccc2)n[nH]1, NC(=O)c1cc(Cc2ccccc2)n[n-]1, 1414.8
- phenyl: c1ccc(Cc2cc(-c3ccccc3)[nH]n2)cc1, c1ccc(Cc2cc(-c3ccccc3)[n-]n2)cc1, 1437.2
- acetoxy: CC(=O)Oc1cc(Cc2ccccc2)n[nH]1, CC(=O)Oc1cc(Cc2ccccc2)n[n-]1, 1423.6
- hydroxymethyl: OCc1cc(Cc2ccccc2)n[nH]1, OCc1cc(Cc2ccccc2)n[n-]1, 1436.6
- methoxy: COc1cc(Cc2ccccc2)n[nH]1, COc1cc(Cc2ccccc2)n[n-]1, 1454.8